**Acidities, calculated (isolated molecules, 298.15 K, ±0.4 kcal/mol)**

**C=CC=CCC#N**

ion formed: atom | deprotonation enthalpy (kcal/mol)
C=CC=C[CH-]C#N: C | 346.9

**C=CC=CCC(=O)O**

C=CC=CCC(=O)[O-]: O | 341.0
C=CC=C[CH-]C(=O)O: C | 346.1